Computed isomers (gas phase, 298.15 K, ±0.3 kcal/mol):

**C5H9NO3S**

isomer	relative enthalpy (kcal/mol)
CS[C@H](CC=O)C[N+](=O)[O-]	88.3
CS[C@H]1CO[C@H]([N+](=O)[O-])C1	87.3
CC(=O)/C(C[S@](C)=O)=N/O	69.2
COC(=O)C[C@H](N=O)SC	68.8
COCC(=O)/N=C\[S@](C)=O	66.8
CSC/C(CC(=O)O)=N/O	40.3
COCC(=S)OCC(N)=O	32.4
C[S@](=O)CC(=O)CC(N)=O	21.4
CC(=O)[C@H](N)C(=O)OCS	18.4
CSCN(C=O)CC(=O)O	6.5
CN(CC(=O)O)C(=O)CS	4.9
CC(=O)OCSCC(N)=O	0.0

**C18H37N2OPSi**

isomer	relative enthalpy (kcal/mol)
CCN(CC#C[Si](C)(C)C)[C@H]1[C@@H](CCO)CCCN[C@@H]1P(C)C	6.0
CCN(CC#C[Si](C)(C)C)[C@H]1[C@@H](CCO)CCCN[C@H]1P(C)C	5.5
CCN(CC#C[Si](C)(C)C)[C@H]1[C@H](CCO)CCCN[C@@H]1P(C)C	2.6
CCN(CC#C[Si](C)(C)C)[C@H]1[C@H](CCO)CCCN[C@H]1P(C)C	0.0

**C13H13ClO**

isomer	relative enthalpy (kcal/mol)
C=C(/C=C\c1ccc(Cl)cc1)CC(C)=O	4.7
C=C(/C=C/c1ccc(Cl)cc1)CC(C)=O	0.0

**C11H13F3**

isomer	relative enthalpy (kcal/mol)
C=C[C@H](C#CC)C[C@H](C=C)C(F)(F)F	0.8
C=C[C@H](C#CC)C[C@@H](C=C)C(F)(F)F	0.0